Isomers (computed, gas phase, 298.15 K):

C13H10FNS (±3 kJ/mol):

{"isomer": "N#Cc1ccc([C@H](F)Cc2cccs2)cc1", "delta_h_relative_to_the_lowest_isomer_listed_kj_per_mol": 0}
{"isomer": "N#C[C@H](Cc1cccs1)c1ccc(F)cc1", "delta_h_relative_to_the_lowest_isomer_listed_kj_per_mol": 10}
{"isomer": "N#C[C@H](Cc1ccc(F)cc1)c1cccs1", "delta_h_relative_to_the_lowest_isomer_listed_kj_per_mol": 12}

C4H6O2 (±0.7 kJ/mol):

{"isomer": "C/C=C/C(=O)O", "delta_h_relative_to_the_lowest_isomer_listed_kj_per_mol": 0}
{"isomer": "C/C=C\\C(=O)O", "delta_h_relative_to_the_lowest_isomer_listed_kj_per_mol": 8}

C9H11N3O5 (±1.1 kJ/mol):

{"isomer": "C=C[C@H]1C[C@@H](COc2nnc([N+](=O)[O-])o2)CO1", "delta_h_relative_to_the_lowest_isomer_listed_kj_per_mol": 0}
{"isomer": "C=C[C@H]1C[C@H](COc2nnc([N+](=O)[O-])o2)CO1", "delta_h_relative_to_the_lowest_isomer_listed_kj_per_mol": 1}

C5BrClF3N5O (±1.1 kJ/mol):

{"isomer": "N#C/C(=C(\\Cl)Br)n1nnnc1OC(F)(F)F", "delta_h_relative_to_the_lowest_isomer_listed_kj_per_mol": 0}
{"isomer": "N#C/C(=C(/Cl)Br)n1nnnc1OC(F)(F)F", "delta_h_relative_to_the_lowest_isomer_listed_kj_per_mol": 1}

C9H11BO2 (±0.9 kJ/mol):

{"isomer": "Cc1ccc(/C=C/B(O)O)cc1", "delta_h_relative_to_the_lowest_isomer_listed_kj_per_mol": 0}
{"isomer": "Cc1ccc(/C=C\\B(O)O)cc1", "delta_h_relative_to_the_lowest_isomer_listed_kj_per_mol": 9}

C12H19N5O4 (±1.3 kJ/mol):

{"isomer": "O=C(OCC[C@H]1CC[C@@H]2CCNC[C@H]2O1)Oc1nnn[nH]1", "delta_h_relative_to_the_lowest_isomer_listed_kj_per_mol": 0}
{"isomer": "O=C(OCC[C@H]1CC[C@H]2CCNC[C@H]2O1)Oc1nnn[nH]1", "delta_h_relative_to_the_lowest_isomer_listed_kj_per_mol": 6}
{"isomer": "O=C(OCC[C@H]1CC[C@H]2CCNC[C@@H]2O1)Oc1nnn[nH]1", "delta_h_relative_to_the_lowest_isomer_listed_kj_per_mol": 19}
{"isomer": "O=C(OCC[C@H]1CC[C@@H]2CCNC[C@@H]2O1)Oc1nnn[nH]1", "delta_h_relative_to_the_lowest_isomer_listed_kj_per_mol": 24}

C10H11N3O2 (±3 kJ/mol):

{"isomer": "COc1ccc2nc(NC(C)=O)[nH]c2c1", "delta_h_relative_to_the_lowest_isomer_listed_kj_per_mol": 0}
{"isomer": "CN(C)c1cc2cccc([N+](=O)[O-])c2[nH]1", "delta_h_relative_to_the_lowest_isomer_listed_kj_per_mol": 323}
{"isomer": "CN(C)c1ccc2c([N+](=O)[O-])c[nH]c2c1", "delta_h_relative_to_the_lowest_isomer_listed_kj_per_mol": 350}

C6H9ClO2 (±1.7 kJ/mol):

{"isomer": "O=C(O)[C@H]1CCC[C@@H]1Cl", "delta_h_relative_to_the_lowest_isomer_listed_kj_per_mol": 0}
{"isomer": "C=C[C@H](CCl)OC(C)=O", "delta_h_relative_to_the_lowest_isomer_listed_kj_per_mol": 99}
{"isomer": "COC(=O)C1(Cl)CCC1", "delta_h_relative_to_the_lowest_isomer_listed_kj_per_mol": 129}
{"isomer": "C=C[C@H](O)C(=O)CCCl", "delta_h_relative_to_the_lowest_isomer_listed_kj_per_mol": 145}
{"isomer": "C#CC[C@](O)(CCl)OC", "delta_h_relative_to_the_lowest_isomer_listed_kj_per_mol": 263}